# Calculated conformers (isolated molecules, atoms numbered as in the SMILES, hydrogens last, from a machine-learned potential, ±0.004 eV)

## Cc1ncc(C(=O)O[C@@H](/C=N\O)CS)cc1CCO

conformer: shape | energy above the lowest (eV)
- 1: C4-C5-C6-O7 -4°; C5-C6-O8-C9 179°; C6-O8-C9-C10 158°; O8-C9-C10-N11 -165°; C10-N11-O12-H26 177° | 0.000
- 2: C4-C5-C6-O7 -7°; C5-C6-O8-C9 178°; C6-O8-C9-C10 156°; O8-C9-C10-N11 -166°; C10-N11-O12-H26 177° | 0.006
- 3: C4-C5-C6-O7 -5°; C5-C6-O8-C9 173°; C6-O8-C9-C10 76°; O8-C9-C10-N11 -166°; C10-N11-O12-H26 176° | 0.018
- 4: C4-C5-C6-O7 -176°; C5-C6-O8-C9 -177°; C6-O8-C9-C10 152°; O8-C9-C10-N11 -73°; C10-N11-O12-H26 -178° | 0.066

## CC(=O)CCN(C)C(=O)CC(N)=O

- 1: C1-C2-C4-C5 163°; C2-C4-C5-N6 -62°; C4-C5-N6-C7 107°; C5-N6-C8-O9 177°; N6-C8-C10-C11 110°; hydrogen bond N12-H···O9 2.11 Å | 0.000
- 2: C1-C2-C4-C5 172°; C2-C4-C5-N6 178°; C4-C5-N6-C7 -98°; C5-N6-C8-O9 -176°; N6-C8-C10-C11 -109°; hydrogen bond N12-H···O9 2.13 Å | 0.016
- 3: C1-C2-C4-C5 -169°; C2-C4-C5-N6 68°; C4-C5-N6-C7 -113°; C5-N6-C8-O9 -5°; N6-C8-C10-C11 -179°; hydrogen bond N12-H···O9 1.87 Å | 0.019
- 4: C1-C2-C4-C5 116°; C2-C4-C5-N6 -179°; C4-C5-N6-C7 -69°; C5-N6-C8-O9 -162°; N6-C8-C10-C11 -88° | 0.049

## COCNC(=O)c1cccc(OC)c1

- 1: C1-O2-C3-N4 -69°; O2-C3-N4-C5 102°; C3-N4-C5-O6 5°; N4-C5-C7-C8 25°; C10-C11-O12-C13 180° | 0.000
- 2: C1-O2-C3-N4 70°; O2-C3-N4-C5 -101°; C3-N4-C5-O6 -6°; N4-C5-C7-C8 155°; C10-C11-O12-C13 0° | 0.034
- 3: C1-O2-C3-N4 180°; O2-C3-N4-C5 -178°; C3-N4-C5-O6 -5°; N4-C5-C7-C8 20°; C10-C11-O12-C13 -180° | 0.142

## CN[C@@H]1CCC[C@@H](C)[C@@H]2CCC[C@@](O)(C#N)O[C@H]21

- 1: C1-N2-C3-C4 -53°; C12-C13-O14-H41 -163° | 0.000
- 2: C1-N2-C3-C4 -137°; C12-C13-O14-H41 -150° | 0.039
- 3: C1-N2-C3-C4 65°; C12-C13-O14-H41 180° | 0.066
- 4: C1-N2-C3-C4 -140°; C12-C13-O14-H41 -154°; hydrogen bond O14-H···N2 1.91 Å | 0.084

## CN[C@@H]1CCC[C@@H](C)[C@@H]2CCC[C@](O)(C#N)O[C@@H]21

- 1: C1-N2-C3-C4 -149°; C12-C13-O14-H41 138°; hydrogen bond O14-H···N2 2.02 Å | 0.000
- 2: C1-N2-C3-C4 -60°; C12-C13-O14-H41 -173° | 0.166
- 3: C1-N2-C3-C4 -164°; C12-C13-O14-H41 31° | 0.245
- 4: C1-N2-C3-C4 42°; C12-C13-O14-H41 -178° | 0.260

## CN[C@@H]1CCC[C@@H](C)[C@H]2CCC[C@](O)(C#N)O[C@H]21

- 1: C1-N2-C3-C4 -77°; C12-C13-O14-H41 174°; hydrogen bond N2-H···O17 2.07 Å | 0.000
- 2: C1-N2-C3-C4 -78°; C12-C13-O14-H41 165° | 0.010
- 3: C1-N2-C3-C4 66°; C12-C13-O14-H41 172° | 0.029
- 4: C1-N2-C3-C4 -60°; C12-C13-O14-H41 74°; hydrogen bond O14-H···N2 1.85 Å | 0.073
- 5: C1-N2-C3-C4 -142°; C12-C13-O14-H41 167° | 0.120